# Computed geometry and vibrations of CN(C)c1cccc(Br)n1, C7H9BrN2 (gas phase, Å, at the energy minimum)

Frequencies (harmonic, cm-1): 66, 112, 120, 143, 162, 186, 256, 296, 329, 406, 449, 519, 556, 632, 670, 736, 789, 814, 862, 984, 994, 998, 1088, 1106, 1133, 1153, 1163, 1183, 1218, 1284, 1319, 1402, 1444, 1451, 1466, 1490, 1501, 1512, 1520, 1549, 1597, 1641, 2997, 3011, 3092, 3111, 3144, 3169, 3194, 3234, 3239
Zero-point energy: 4.122 eV
Entropy at 298.15 K (vibrations below 60 cm^-1 counted as 60): 421.3 J/(mol K)
Rotational constants (GHz): 1.937, 0.518, 0.411

19
CN(C)c1cccc(Br)n1 C7H9BrN2
C -1.810 -1.435 -0.501
H 1.067 -0.759 2.402
C 1.617 -0.911 1.468
H 1.935 1.789 -0.474
N -0.639 -1.257 0.072
C -0.009 -0.088 -0.127
C -0.594 0.938 -0.897
H 2.813 1.267 0.954
H 1.424 -1.920 1.123
H -3.439 -0.731 -1.721
C -1.826 0.705 -1.477
H 1.235 2.051 1.134
N 1.228 0.044 0.445
Br -2.639 -3.114 -0.183
C 1.822 1.360 0.520
H -2.291 1.478 -2.072
H -0.100 1.886 -1.036
C -2.475 -0.513 -1.291
H 2.681 -0.791 1.659